**Enthalpies of isomers of C8H11F5O, computed (gas phase, 298.15 K, machine-learned potential, ±0.6 kcal/mol)**

isomer	enthalpy above the lowest of these (kcal/mol)
FC(F)CCOC[C@H]1C[C@@H]1C(F)(F)F	35.8
FC(F)[C@@H]1CC[C@@H](OC(F)(F)F)CC1	0.0